**Geometry and vibrations of O=[N+]([O-])c1ccnnn1, C3H2N4O2, calculated (gas phase, Å, at the energy minimum)**

Harmonic vibrations (cm^-1): 22, 152, 247, 340, 394, 433, 522, 672, 724, 727, 800, 866, 884, 953, 1009, 1014, 1085, 1143, 1201, 1315, 1373, 1424, 1573, 1598, 1646, 3213, 3250
Zero-point energy: 171 kJ/mol
Entropy at 298.15 K (vibrations below 60 cm^-1 counted as 60): 348.4 J/(mol K)
Rotational constants (GHz): 4.285, 1.346, 1.024

11
C3H2N4O2
O 2.029 -1.489 0.639
N -0.942 -0.737 -0.947
H -0.551 2.555 0.808
O 0.811 -2.685 -0.709
C 0.106 -0.541 -0.176
C -0.605 1.587 0.332
N 1.058 -1.680 -0.081
C 0.361 0.617 0.521
N -1.828 0.242 -1.078
N -1.670 1.392 -0.453
H 1.231 0.739 1.144